Acidities (computed, gas phase, 298.15 K, machine-learned potential, ±2 kJ/mol)

**Nc1ccc2cc(O)oc2c1**

ion formed: atom, deprotonation enthalpy (kJ/mol)
- Nc1ccc2cc([O-])oc2c1: O, 1385

**CC(=O)OOCc1ccc(N)cc1**

- CC(=O)OOCc1ccc([NH-])cc1: N, 1488
- [CH2-]C(=O)OOCc1ccc(N)cc1: C, 1525